## Bonds broken and formed (computed, gas phase, 298.15 K, bond dissociation enthalpies in kJ/mol, ±1.9 kJ/mol)

C=CC(N=C=O)C(F)F + methane, C -> C=CC(C)N=C=O + FCF; broken C-C in C=CC(N=C=O)C(F)F 312.2, C-H in methane, C 438.0; formed C-C in C=CC(C)N=C=O 298.8, C-H in FCF 425.1; ΔH 750.2 - 723.9 = 26.3 kJ/mol

O=CCCCl + hydrogen fluoride, F -> O=CF + chloroethane, CCCl; broken C-C in O=CCCCl 345.9, F-H in hydrogen fluoride, F 570.3; formed C-F in O=CF 504.0, C-H in chloroethane, CCCl 424.7; ΔH 916.2 - 928.7 = -12.5 kJ/mol